Molecules heated until they break, 1.5 ps at each temperature, calculated:

| SMILES | first breaks at (K) | bonds broken | pieces |
| --- | --- | --- | --- |
| C1CC1SS[SiH]1O[SiH](SSC2CC2)O[Si](SSC2CC2)(SSC2CC2)O1 | 3200 | 2 C–C, C–H and S–S | C9H17O3S7Si3 and C3H5S |
| F[SiH2]C12CC([Si](C34CC([SiH2]F)(C3)C4)(C34CC([SiH2]F)(C3)C4)C34CC([SiH2]F)(C3)C4)(C1)C2 | 3200 | 7 C–C, 2 C–H and 4 C–Si | C12H16FSi2, C5H6, C3H4 and 3 SiH2F |
| BrNCC12C3C4(CNBr)C1(CNBr)C1(CNBr)C2(CNBr)C3(CNBr)C41CNBr | 3200 | Br–N, 4 C–C, C–N and N–H | C15H21Br5N6, HNBr and Br |
| CC(C)(C)C12CC(OOC34CC5CC(CC(C5)C3)C4)(C1)C2 | 1800 | 2 C–C and O–O | C10H15O and C9H15O |
| [SiH3]c1cccc([SiH3])c1 | 4000 | C–H and C–Si | C6H6Si, H3Si and H |
| O=CSNC(=O)c1ccc2c(c1)C1(C(=O)NSC=O)c3ccccc3C2(C(=O)NSC=O)c2cc(C(=O)NSC=O)ccc21 | 3200 | C–C, C–H, C–N, 2 C–S and N–S | C26H16N3O6S2, H2NS, 2 CO (carbon monoxide) and S |
| ClC1CCCC(Cl)C1 | 4000 | C–C, C–Cl and C–H | C6H10Cl and Cl |
| O=C([SiH]([SiH3])SSNO)C12CC3CC(CC(C3)C1)C2 | 3200 | C–C, C–Si and N–S | C10H15, Si2H4S2, H2NO and CO (carbon monoxide) |

* * *

SMILES                                                                                                               first breaks at (K)  bonds broken                     pieces
C1C2CC3CC1CC(SSC1CC(SSC45CC6CC(CC(C6)C4)C5)C1SSC14CC5CC(CC(C5)C1)C4)(C2)C3                                           3200                 5 C–C, 2 C–S and S–S             C10H15S2, C10H15S, C10H15 and C4H5S3
O=C(O)NC(=O)C(=O)Sc1csc(SSN/C=C/Cl)c1SSC#CPBr                                                                        2500                 N–S                              C9H4BrNO4PS6 and C2H3ClN
[N-]=[N+]=NC12CC(N=[N+]=[N-])(C1)C2                                                                                  2500                 4 C–C and 2 N=N                  C3H2N2, C2H4 (ethylene) and 2 N2
CC(C)(C)OC(=O)OOc1ccc2c(c1)C1(C(=O)N/C=C/C34CC(N)(C3)C4)c3ccc(C#CC#CO)cc3C2([SiH2]/C=C/SSCl)c2cc([N+](=O)[O-])ccc21  1800                 O–O                              C34H25ClN3O5S2Si and C5H9O3
ClC12C3C4(Cl)C1(Cl)C1C2(Cl)C3(Cl)C14Cl                                                                               4000                 5 C–C, 2 C–Cl and C–H            C8HCl5, Cl and H
ClPC12CC(PCl)(C1)C2                                                                                                  4000                 3 C–C, C–P and P–H               C3H4, C2H3ClP, PCl and H
FC(F)(F)C1CC12CC2                                                                                                    4000                 2 C–C and C–H                    C4H3F3 and C2H4 (ethylene)
CBC1CC12CC2B[SiH2]C(=O)NC(F)(F)F                                                                                     3200                 C–N, C–Si and Si–H               C6H12B2Si, CH2F3N and CO (carbon monoxide)
C=Cc1ccc(C(c2ccc(C=C)cc2)(c2ccc(C=C)cc2)c2ccc(C=C)cc2)cc1                                                            2500                 C–C                              C25H21 and C8H7
O=C(NNBr)OOC1CC(OOS)C1C(F)(F)F                                                                                       1800                 C–C and O–O                      C6H7BrF3N2O4 and HSO
PNC12CC(NP)(C1)C2                                                                                                    4000                 4 C–C, 2 N–P and 2 P–H           2 C2H3N, CH2P, H2P and H2
CCN[SiH2]S(=O)(=O)[SiH2]NCC                                                                                          4000                 C–H, N–Si, O=S, 2 Si–H and S–Si  C2H8NOSSi, C2H5N, SiO (silicon monoxide) and 3 H
CC(C)(BC1CCCC(c2ccc(/C=C/Br)cc2)C1)c1ccccc1                                                                          4000                 B–C, 3 C–C and 3 C–H             C12H11Br, C8H8, C3H7B and 2 H
COc1ccc(C23CC(C45CC6CC(CC(C6)C4)C5)(C2)C3)cc1                                                                        4000                 5 C–C and C–H                    C13H18, C9H9O and H
O=C(OO)C(=O)C1CCCC(C(=O)C(=O)OO)C1                                                                                   1800                 C–C and O–O                      C9H11O5, CO2 and HO
C1CC1C12CC(C(C34CC(C5CC5)(C3)C4)(C34CC(C5CC5)(C3)C4)C34CC(C5CC5)(C3)C4)(C1)C2                                        3200                 4 C–C and 2 C–H                  C25H33, C8H10 and H
C=COC(=O)C(C)(C)OOc1c([SiH3])c(OSC(C)(C)C)cc2c(C(=O)NO)c(-c3ccc(C#C[SiH2]C4CC4)cc3)c(PP)c(OOC(C)(C)F)c12             1800                 C–C, 2 O–O and P–P               C26H27NO5PSSi2, C6H9O3, C2H3FO, CH3 and H2P
C=CC12CC3(F)CC(C=C)(C1)CC(OOC(C)(C)OC)(C3)C2                                                                         2500                 2 C–C and O–O                    C14H18FO, C3H6O2 and CH3
O=C(O)[SiH]1O[SiH](C(=O)O)O[Si](C(=O)O)(C(=O)O)O1                                                                    3200                 2 C–O and 3 C–Si                 C2H6O9Si3 and 2 CO
ClN=NC1C(N=NCl)C(N=NCl)C1N=NCl                                                                                       1800                 3 Cl–N and 3 C–N                 C4H4ClN2, Cl2 (chlorine), 3 N2 and Cl